**Enthalpies of isomers (calculated, isolated molecules, 298.15 K, ±0.9 kJ/mol)**

C8H13NO3

{"isomer": "C=C[C@@H](O/C=C\\CCO)C(N)=O", "enthalpy_above_the_lowest_of_these_kj_per_mol": 0}
{"isomer": "C=C[C@@H](O/C=C/CCO)C(N)=O", "enthalpy_above_the_lowest_of_these_kj_per_mol": 13}

C12H20N2O4Si

{"isomer": "COc1conc1C(=O)N[C@@H]1OCC[C@H]1[Si](C)(C)C", "enthalpy_above_the_lowest_of_these_kj_per_mol": 0}
{"isomer": "COc1conc1C(=O)N[C@@H]1OCC[C@@H]1[Si](C)(C)C", "enthalpy_above_the_lowest_of_these_kj_per_mol": 2}

C9H12O2

{"isomer": "C=C[C@@H](C=O)O/C=C/C(=C)C", "enthalpy_above_the_lowest_of_these_kj_per_mol": 0}
{"isomer": "C=C[C@@H](C=O)O/C=C\\C(=C)C", "enthalpy_above_the_lowest_of_these_kj_per_mol": 14}

C8H11F

{"isomer": "C=C[C@@H]1C=CCC[C@H]1F", "enthalpy_above_the_lowest_of_these_kj_per_mol": 0}
{"isomer": "C=C[C@@H]1C=CCC[C@@H]1F", "enthalpy_above_the_lowest_of_these_kj_per_mol": 2}